Enthalpies of isomers, computed (gas phase, 298.15 K)

C13H18O5 (±0.03 eV)

isomer,relative enthalpy (eV)
COc1ccc(C(CCC(=O)O)(OC)OC)cc1,0.000
COc1ccc(CC(CC(=O)O)(OC)OC)cc1,0.058
COC(=O)C(Cc1ccc(OC)cc1)(OC)OC,0.739

C6H6N2O3 (±0.009 eV)

isomer,relative enthalpy (eV)
N#C[C@@H]1C[C@H](C(N)=O)OC1=O,0.016
N#C[C@@H]1C[C@@H](C(N)=O)OC1=O,0.000

C10H18FN3O2 (±0.03 eV)

isomer,relative enthalpy (eV)
O[C@@]12C[C@@H]3[C@H](NCN[C@@H]3F)NC[C@H]1CCO2,0.000
F[C@@H]1C[C@H](/N=N/[C@@H]2NCCCO2)CCCO1,1.648